Bond dissociation enthalpy by substituent, computed (isolated molecules, 298.15 K, from a machine-learned potential, ±0.6 kcal/mol)

| substituent | molecule | product | bond dissociation enthalpy (kcal/mol) |
| --- | --- | --- | --- |
| dimethylamino | CN(C)CC(=O)N(C)C[Si](C)(C)C | CN(C)[CH]C(=O)N(C)C[Si](C)(C)C + [H] | 84.8 |
| aminomethyl | CN(C[Si](C)(C)C)C(=O)CCN | CN(C[Si](C)(C)C)C(=O)[CH]CN + [H] | 96.8 |
| H | CC(=O)N(C)C[Si](C)(C)C | [CH2]C(=O)N(C)C[Si](C)(C)C + [H] | 98.7 |
| mercapto | CN(C[Si](C)(C)C)C(=O)CS | CN(C[Si](C)(C)C)C(=O)[CH]S + [H] | 85.0 |
| amino | CN(C[Si](C)(C)C)C(=O)CN | CN(C[Si](C)(C)C)C(=O)[CH]N + [H] | 81.4 |
| allyl | C=CCCC(=O)N(C)C[Si](C)(C)C | C=CC[CH]C(=O)N(C)C[Si](C)(C)C + [H] | 94.8 |